# Conformers, calculated (isolated molecules, atoms numbered as in the SMILES, hydrogens last, ±0.1 kcal/mol)

## C=CC[Si](C)(C)C[C@H](C)[C@]1(F)Nc2nnsc2[C@@H]1C

conformer,shape,energy above the lowest (kcal/mol)
1,C1-C2-C3-Si4 -128°; C2-C3-Si4-C5 -178°; C3-Si4-C7-C8 82°; Si4-C7-C8-C9 66°; C7-C8-C10-F11 69°,0.00
2,C1-C2-C3-Si4 -109°; C2-C3-Si4-C5 -179°; C3-Si4-C7-C8 83°; Si4-C7-C8-C9 -59°; C7-C8-C10-F11 69°,1.27
3,C1-C2-C3-Si4 -103°; C2-C3-Si4-C5 -173°; C3-Si4-C7-C8 -54°; Si4-C7-C8-C9 -80°; C7-C8-C10-F11 67°,1.57
4,C1-C2-C3-Si4 -103°; C2-C3-Si4-C5 65°; C3-Si4-C7-C8 -163°; Si4-C7-C8-C9 69°; C7-C8-C10-F11 71°,1.90
5,C1-C2-C3-Si4 101°; C2-C3-Si4-C5 55°; C3-Si4-C7-C8 141°; Si4-C7-C8-C9 -150°; C7-C8-C10-F11 70°,2.80

## C=CC[Si](C)(C)C[C@H](C)[C@@]1(F)Nc2nnsc2[C@H]1C

conformer,shape,energy above the lowest (kcal/mol)
1,C1-C2-C3-Si4 -104°; C2-C3-Si4-C5 62°; C3-Si4-C7-C8 -179°; Si4-C7-C8-C9 -80°; C7-C8-C10-F11 56°,0.00
2,C1-C2-C3-Si4 -105°; C2-C3-Si4-C5 64°; C3-Si4-C7-C8 -164°; Si4-C7-C8-C9 -75°; C7-C8-C10-F11 57°,0.06
3,C1-C2-C3-Si4 -103°; C2-C3-Si4-C5 48°; C3-Si4-C7-C8 47°; Si4-C7-C8-C9 -85°; C7-C8-C10-F11 56°,0.64
4,C1-C2-C3-Si4 -103°; C2-C3-Si4-C5 -177°; C3-Si4-C7-C8 -159°; Si4-C7-C8-C9 67°; C7-C8-C10-F11 60°,0.77
5,C1-C2-C3-Si4 104°; C2-C3-Si4-C5 -62°; C3-Si4-C7-C8 -159°; Si4-C7-C8-C9 67°; C7-C8-C10-F11 60°,0.90

## C=CC[Si](C)(C)c1nncnc1C(=O)C(=O)[C@H](CCO)NN

conformer,shape,energy above the lowest (kcal/mol)
1,C1-C2-C3-Si4 123°; C2-C3-Si4-C5 -159°; C3-Si4-C7-N8 141°; N11-C12-C13-O14 144°; C12-C13-C15-O16 -36°,0.00
2,C1-C2-C3-Si4 -118°; C2-C3-Si4-C5 -69°; C3-Si4-C7-N8 -121°; N11-C12-C13-O14 -174°; C12-C13-C15-O16 -72°; hydrogen bond N21-H···O20 2.12 Å,3.35
3,C1-C2-C3-Si4 -102°; C2-C3-Si4-C5 -52°; C3-Si4-C7-N8 -99°; N11-C12-C13-O14 145°; C12-C13-C15-O16 -53°,5.00
4,C1-C2-C3-Si4 101°; C2-C3-Si4-C5 -75°; C3-Si4-C7-N8 125°; N11-C12-C13-O14 163°; C12-C13-C15-O16 -71°,5.35

## C=CC[Si](C)(C)c1nnsn1

conformer,shape,energy above the lowest (kcal/mol)
1,C1-C2-C3-Si4 -99°; C2-C3-Si4-C5 179°; C3-Si4-C7-N8 48°,0.00
2,C1-C2-C3-Si4 -102°; C2-C3-Si4-C5 60°; C3-Si4-C7-N8 -23°,0.17
3,C1-C2-C3-Si4 -102°; C2-C3-Si4-C5 -58°; C3-Si4-C7-N8 -116°,0.57
4,C1-C2-C3-Si4 -10°; C2-C3-Si4-C5 178°; C3-Si4-C7-N8 -112°,2.24
5,C1-C2-C3-Si4 -2°; C2-C3-Si4-C5 66°; C3-Si4-C7-N8 -119°,2.90

## C=CC[Si](C)(C)n1ccc(B(O)O)c1

conformer,shape,energy above the lowest (kcal/mol)
1,C1-C2-C3-Si4 -84°; C2-C3-Si4-C5 -178°; C3-Si4-N7-C8 -106°; C9-C10-B11-O12 -1°; C10-B11-O12-H28 0°,0.00
2,C1-C2-C3-Si4 -102°; C2-C3-Si4-C5 -57°; C3-Si4-N7-C8 -90°; C9-C10-B11-O12 1°; C10-B11-O12-H28 0°,0.17
3,C1-C2-C3-Si4 -86°; C2-C3-Si4-C5 -178°; C3-Si4-N7-C8 -104°; C9-C10-B11-O12 0°; C10-B11-O12-H28 180°,3.01
4,C1-C2-C3-Si4 -103°; C2-C3-Si4-C5 -57°; C3-Si4-N7-C8 98°; C9-C10-B11-O12 -179°; C10-B11-O12-H28 -180°,3.16
5,C1-C2-C3-Si4 -102°; C2-C3-Si4-C5 -57°; C3-Si4-N7-C8 -53°; C9-C10-B11-O12 0°; C10-B11-O12-H28 180°,3.23

## C=CC[Si@](C)(C/C=C/C=N/O)c1cc[nH]c1

conformer,shape,energy above the lowest (kcal/mol)
1,C1-C2-C3-Si4 109°; C2-C3-Si4-C5 -62°; C3-Si4-C6-C7 -55°; Si4-C6-C7-C8 -100°; C7-C8-C9-N10 -177°,0.00
2,C1-C2-C3-Si4 -114°; C2-C3-Si4-C5 -53°; C3-Si4-C6-C7 -170°; Si4-C6-C7-C8 -103°; C7-C8-C9-N10 -180°,0.54
3,C1-C2-C3-Si4 108°; C2-C3-Si4-C5 -54°; C3-Si4-C6-C7 67°; Si4-C6-C7-C8 -103°; C7-C8-C9-N10 -180°,0.65
4,C1-C2-C3-Si4 113°; C2-C3-Si4-C5 54°; C3-Si4-C6-C7 70°; Si4-C6-C7-C8 101°; C7-C8-C9-N10 179°,1.38
5,C1-C2-C3-Si4 14°; C2-C3-Si4-C5 171°; C3-Si4-C6-C7 -175°; Si4-C6-C7-C8 -98°; C7-C8-C9-N10 -179°,2.12